## Conformers of C#C/C(CCCl)=N\O, computed (isolated molecules, atoms numbered as in the SMILES, hydrogens last, from a machine-learned potential, ±0.004 eV)

conformer: shape | ΔE (eV)
1: C2-C3-C4-C5 -66°; C3-C4-C5-Cl6 177°; C3-N7-O8-H14 -179° | 0.000
2: C2-C3-C4-C5 -56°; C3-C4-C5-Cl6 -64°; C3-N7-O8-H14 179° | 0.002
3: C2-C3-C4-C5 100°; C3-C4-C5-Cl6 -65°; C3-N7-O8-H14 179° | 0.066